Electron affinities of radicals (calculated, isolated molecules, 298.15 K, ±0.5 kcal/mol)

radical: anion, electron affinity (kcal/mol)
[NH]C1CCN(F)C(=O)C1: [NH-]C1CCN(F)C(=O)C1, 35.2
NC1[CH]C(=O)N(F)CC1: NC1[CH-]C(=O)N(F)CC1, 48.5
CCCC=CCC[NH]: CCCC=CCC[NH-], 18.5
[CH2]C(=O)OC(=N)COC: [CH2-]C(=O)OC(=N)COC, 56.2
[CH2]C(=O)N=C: C=NC([CH2-])=O, 48.2